Proton affinity by substituent, computed (isolated molecules, 298.15 K, ±0.5 kcal/mol)

substituent: molecule; product; proton affinity (kcal/mol)
formyl: CC(C)C(N)C(=O)OCC=O; CC(C)C([NH3+])C(=O)OCC=O; 223.6
isopropyl: CC(C)COC(=O)C(N)C(C)C; CC(C)COC(=O)C([NH3+])C(C)C; 224.5
H: COC(=O)C(N)C(C)C; COC(=O)C([NH3+])C(C)C; 222.3
dimethylamino: CC(C)C(N)C(=O)OCN(C)C; CC(C)C([NH3+])C(=O)OCN(C)C; 225.7
hydroxymethyl: CC(C)C(N)C(=O)OCCO; CC(C)C([NH3+])C(=O)OCCO; 223.6